Calculated conformers of NS(=O)(=O)c1cc2ccc3c(c2cc1NCc1nccnn1)NC3 (gas phase, atoms numbered as in the SMILES, hydrogens last, ±0.004 eV):

conformer: shape | energy above the lowest (eV)
- 1: H25-N1-S2-O3 -173°; N1-S2-C5-C6 -114°; C13-C14-N15-C16 -11°; C14-N15-C16-C17 -65°; N15-C16-C17-N18 -54°; hydrogen bond N15-H···O4 2.06 Å | 0.000
- 2: H25-N1-S2-O3 -173°; N1-S2-C5-C6 -115°; C13-C14-N15-C16 -9°; C14-N15-C16-C17 -172°; N15-C16-C17-N18 20°; hydrogen bond N15-H···O4 2.08 Å | 0.044
- 3: H25-N1-S2-O3 -173°; N1-S2-C5-C6 -115°; C13-C14-N15-C16 -1°; C14-N15-C16-C17 173°; N15-C16-C17-N18 113°; hydrogen bond N15-H···O4 2.06 Å | 0.113
- 4: H25-N1-S2-O3 141°; N1-S2-C5-C6 -111°; C13-C14-N15-C16 -8°; C14-N15-C16-C17 -175°; N15-C16-C17-N18 19°; hydrogen bond N15-H···O4 2.06 Å | 0.122
- 5: H25-N1-S2-O3 -138°; N1-S2-C5-C6 20°; C13-C14-N15-C16 -12°; C14-N15-C16-C17 -63°; N15-C16-C17-N18 -52°; hydrogen bond N15-H···O4 2.02 Å | 0.187